# Tautomers, calculated (gas phase, 298.15 K, from a machine-learned potential, ±2 kJ/mol)

tautomer A: tautomer B; ΔH (A to B) (kJ/mol); ΔG (A to B) (kJ/mol); B at equilibrium (%)
COc1csc(Cc2ccccc2)n1: COC1=CSC(=Cc2ccccc2)N1; 76; 76; <1
COc1nc(O)cs1: COC1=NC(=O)CS1; -31; -32; >99
COc1nc(OC(C)=O)cs1: C=C(O)Oc1csc(OC)n1; 106; 107; <1
CS(=O)(=O)c1csc(O)n1: CS(=O)(=O)c1csc(=O)[nH]1; -40; -41; >99